Bond strengths, calculated (isolated molecules, 298.15 K, ±0.02 eV)

NC=COCCCl:

{"bond": "C-O", "radicals_formed": "NC=C[O] + [CH2]CCl", "bond_dissociation_enthalpy_ev": 2.109}
{"bond": "N-H", "radicals_formed": "[NH]C=COCCCl + hydrogen atom, [H]", "bond_dissociation_enthalpy_ev": 3.687}
{"bond": "C-Cl", "radicals_formed": "[CH2]COC=CN + chlorine atom, [Cl]", "bond_dissociation_enthalpy_ev": 3.699}
{"bond": "C-C", "radicals_formed": "[CH2]OC=CN + [CH2]Cl", "bond_dissociation_enthalpy_ev": 3.717}
{"bond": "C-H", "radicals_formed": "NC=CO[CH]CCl + hydrogen atom, [H]", "bond_dissociation_enthalpy_ev": 4.040}
{"bond": "C-H", "radicals_formed": "NC=COC[CH]Cl + hydrogen atom, [H]", "bond_dissociation_enthalpy_ev": 4.266}
{"bond": "C-O", "radicals_formed": "[CH]=CN + [O]CCCl", "bond_dissociation_enthalpy_ev": 4.326}
{"bond": "C-N", "radicals_formed": "amino radical, [NH2] + [CH]=COCCCl", "bond_dissociation_enthalpy_ev": 4.403}
{"bond": "C-H", "radicals_formed": "N[C]=COCCCl + hydrogen atom, [H]", "bond_dissociation_enthalpy_ev": 4.608}
{"bond": "C-H", "radicals_formed": "NC=[C]OCCCl + hydrogen atom, [H]", "bond_dissociation_enthalpy_ev": 4.765}

NCC=COCCN:

{"bond": "C-O", "radicals_formed": "NCC=C[O] + [CH2]CN", "bond_dissociation_enthalpy_ev": 2.796}
{"bond": "C-N", "radicals_formed": "amino radical, [NH2] + [CH2]C=COCCN", "bond_dissociation_enthalpy_ev": 3.060}
{"bond": "C-H", "radicals_formed": "N[CH]C=COCCN + hydrogen atom, [H]", "bond_dissociation_enthalpy_ev": 3.477}
{"bond": "C-C", "radicals_formed": "[CH2]OC=CCN + [CH2]N", "bond_dissociation_enthalpy_ev": 3.565}
{"bond": "C-N", "radicals_formed": "[CH2]COC=CCN + amino radical, [NH2]", "bond_dissociation_enthalpy_ev": 3.775}
{"bond": "C-H", "radicals_formed": "N[CH]COC=CCN + hydrogen atom, [H]", "bond_dissociation_enthalpy_ev": 3.996}
{"bond": "C-C", "radicals_formed": "[CH2]N + [CH]=COCCN", "bond_dissociation_enthalpy_ev": 4.144}
{"bond": "C-H", "radicals_formed": "NC[CH]OC=CCN + hydrogen atom, [H]", "bond_dissociation_enthalpy_ev": 4.273}
{"bond": "N-H", "radicals_formed": "[NH]CC=COCCN + hydrogen atom, [H]", "bond_dissociation_enthalpy_ev": 4.366}
{"bond": "N-H", "radicals_formed": "[NH]CCOC=CCN + hydrogen atom, [H]", "bond_dissociation_enthalpy_ev": 4.367}
{"bond": "C-O", "radicals_formed": "[CH]=CCN + NCC[O]", "bond_dissociation_enthalpy_ev": 4.372}
{"bond": "C-H", "radicals_formed": "NCC=[C]OCCN + hydrogen atom, [H]", "bond_dissociation_enthalpy_ev": 4.755}
{"bond": "C-H", "radicals_formed": "NC[C]=COCCN + hydrogen atom, [H]", "bond_dissociation_enthalpy_ev": 4.789}